Computed conformers (isolated molecules, atoms numbered as in the SMILES, hydrogens last, machine-learned potential, ±0.1 kcal/mol)

FC(F)(F)/C=C\CCc1ccccc1

conformer	shape	ΔE (kcal/mol)
1	F1-C2-C5-C6 -173°; C5-C6-C7-C8 109°; C6-C7-C8-C9 60°; C7-C8-C9-C10 76°	0.00
2	F1-C2-C5-C6 55°; C5-C6-C7-C8 -111°; C6-C7-C8-C9 -178°; C7-C8-C9-C10 89°	0.15
3	F1-C2-C5-C6 -1°; C5-C6-C7-C8 112°; C6-C7-C8-C9 -64°; C7-C8-C9-C10 104°	0.92

CC(=O)Nc1cocc1C#N

conformer	shape	ΔE (kcal/mol)
1	C1-C2-N4-C5 178°; C2-N4-C5-C6 1°	0.00
2	C1-C2-N4-C5 0°; C2-N4-C5-C6 0°	5.26

C#C[C@@H]1O[C@@H](SC)O[C@@H]1N(C)C

conformer	shape	ΔE (kcal/mol)
1	O4-C5-S6-C7 -63°; O8-C9-N10-C11 -57°	0.00
2	O4-C5-S6-C7 175°; O8-C9-N10-C11 -56°	0.97
3	O4-C5-S6-C7 60°; O8-C9-N10-C11 -57°	1.75
4	O4-C5-S6-C7 63°; O8-C9-N10-C11 -40°	3.43
5	O4-C5-S6-C7 -174°; O8-C9-N10-C11 -176°	4.15

C#C[C@@H]1O[C@@H](SC)O[C@H]1N(C)C

conformer	shape	ΔE (kcal/mol)
1	O4-C5-S6-C7 -65°; O8-C9-N10-C11 52°	0.00
2	O4-C5-S6-C7 61°; O8-C9-N10-C11 -72°	0.26
3	O4-C5-S6-C7 -70°; O8-C9-N10-C11 59°	0.95
4	O4-C5-S6-C7 53°; O8-C9-N10-C11 -52°	2.14

C#C[C@@H]1O[C@H](SC)O[C@@H]1N(C)C

conformer	shape	ΔE (kcal/mol)
1	O4-C5-S6-C7 -60°; O8-C9-N10-C11 -54°	0.00
2	O4-C5-S6-C7 173°; O8-C9-N10-C11 -59°	0.36
3	O4-C5-S6-C7 68°; O8-C9-N10-C11 -58°	0.43
4	O4-C5-S6-C7 -60°; O8-C9-N10-C11 -40°	1.15
5	O4-C5-S6-C7 -59°; O8-C9-N10-C11 60°	1.67

C#C[C@@H]1O[C@H](SC)O[C@H]1N(C)C

conformer	shape	ΔE (kcal/mol)
1	O4-C5-S6-C7 49°; O8-C9-N10-C11 51°	0.00
2	O4-C5-S6-C7 -61°; O8-C9-N10-C11 -69°	0.35
3	O4-C5-S6-C7 179°; O8-C9-N10-C11 -78°	0.45
4	O4-C5-S6-C7 -60°; O8-C9-N10-C11 -76°	0.96
5	O4-C5-S6-C7 -58°; O8-C9-N10-C11 -173°	1.56